**Bond strengths, calculated (gas phase, 298.15 K, ±0.6 kcal/mol)**

CS(=O)(=O)c1cccc(C=CCCl)c1:

bond: radicals formed; bond dissociation enthalpy (kcal/mol)
- C-S: [CH3] + O=[S](=O)c1cccc(C=CCCl)c1; 72.0
- C-S: C[S](=O)=O + ClCC=Cc1c[c]ccc1; 83.0
- C-C: CS(=O)(=O)c1c[c]ccc1 + [CH]=CCCl; 117.7
- C-C: [CH]=Cc1cccc(S(C)(=O)=O)c1 + [CH2]Cl; 99.3
- C-Cl: [CH2]C=Cc1cccc(S(C)(=O)=O)c1 + [Cl]; 64.9
- C-H: [CH2]S(=O)(=O)c1cccc(C=CCCl)c1 + [H]; 104.3
- C-H: CS(=O)(=O)c1[c]ccc(C=CCCl)c1 + [H]; 114.9
- C-H: CS(=O)(=O)c1c[c]cc(C=CCCl)c1 + [H]; 113.3
- C-H: CS(=O)(=O)c1cc[c]c(C=CCCl)c1 + [H]; 112.5
- C-H: CS(=O)(=O)c1cccc([C]=CCCl)c1 + [H]; 104.8
- C-H: CS(=O)(=O)c1cccc(C=[C]CCl)c1 + [H]; 108.4
- C-H: CS(=O)(=O)c1cccc(C=C[CH]Cl)c1 + [H]; 79.8
- C-H: CS(=O)(=O)c1[c]c(C=CCCl)ccc1 + [H]; 113.8

CS(=O)(=O)c1cccc(C=CCN)c1:

- C-S: [CH3] + NCC=Cc1cccc([S](=O)=O)c1; 71.6
- C-S: C[S](=O)=O + NCC=Cc1c[c]ccc1; 83.2
- C-C: CS(=O)(=O)c1c[c]ccc1 + [CH]=CCN; 117.5
- C-C: [CH]=Cc1cccc(S(C)(=O)=O)c1 + [CH2]N; 93.9
- C-N: [CH2]C=Cc1cccc(S(C)(=O)=O)c1 + [NH2]; 66.6
- C-H: [CH2]S(=O)(=O)c1cccc(C=CCN)c1 + [H]; 104.3
- C-H: CS(=O)(=O)c1[c]ccc(C=CCN)c1 + [H]; 114.7
- C-H: CS(=O)(=O)c1c[c]cc(C=CCN)c1 + [H]; 113.0
- C-H: CS(=O)(=O)c1cc[c]c(C=CCN)c1 + [H]; 112.5
- C-H: CS(=O)(=O)c1cccc([C]=CCN)c1 + [H]; 104.3
- C-H: CS(=O)(=O)c1cccc(C=[C]CN)c1 + [H]; 107.8
- C-H: CS(=O)(=O)c1cccc(C=C[CH]N)c1 + [H]; 72.7
- N-H: CS(=O)(=O)c1cccc(C=CC[NH])c1 + [H]; 99.9
- C-H: CS(=O)(=O)c1[c]c(C=CCN)ccc1 + [H]; 113.6

CS(=O)(=O)c1cccc(C=CC[N+](=O)[O-])c1:

- C-S: [CH3] + O=[N+]([O-])CC=Cc1cccc([S](=O)=O)c1; 72.1
- C-S: C[S](=O)=O + O=[N+]([O-])CC=Cc1c[c]ccc1; 82.7
- C-C: CS(=O)(=O)c1c[c]ccc1 + [CH]=CC[N+](=O)[O-]; 117.6
- C-C: [CH]=Cc1cccc(S(C)(=O)=O)c1 + [CH2][N+](=O)[O-]; 100.5
- C-H: [CH2]S(=O)(=O)c1cccc(C=CC[N+](=O)[O-])c1 + [H]; 104.4
- C-H: CS(=O)(=O)c1[c]ccc(C=CC[N+](=O)[O-])c1 + [H]; 114.9
- C-H: CS(=O)(=O)c1c[c]cc(C=CC[N+](=O)[O-])c1 + [H]; 113.4
- C-H: CS(=O)(=O)c1cc[c]c(C=CC[N+](=O)[O-])c1 + [H]; 112.9
- C-H: CS(=O)(=O)c1cccc([C]=CC[N+](=O)[O-])c1 + [H]; 105.1
- C-H: CS(=O)(=O)c1cccc(C=[C]C[N+](=O)[O-])c1 + [H]; 111.2
- C-H: CS(=O)(=O)c1cccc(C=C[CH][N+](=O)[O-])c1 + [H]; 81.5
- C-H: CS(=O)(=O)c1[c]c(C=CC[N+](=O)[O-])ccc1 + [H]; 113.9
- C-N: [CH2]C=Cc1cccc(S(C)(=O)=O)c1 + O=[N+][O-]; 41.1

CSCC=Cc1cccc(C(=O)O)c1:

- C-S: [CH3] + O=C(O)c1cccc(C=CC[S])c1; 75.0
- C-S: C[S] + [CH2]C=Cc1cccc(C(=O)O)c1; 55.3
- C-C: [CH2]SC + [CH]=Cc1cccc(C(=O)O)c1; 94.6
- C-C: [CH]=CCSC + O=C(O)c1c[c]ccc1; 117.5
- C-C: CSCC=Cc1c[c]ccc1 + O=[C]O; 106.8
- C-O: CSCC=Cc1cccc([C]=O)c1 + [OH]; 109.6
- C-H: [CH2]SCC=Cc1cccc(C(=O)O)c1 + [H]; 95.5
- C-H: CS[CH]C=Cc1cccc(C(=O)O)c1 + [H]; 79.0
- C-H: CSC[C]=Cc1cccc(C(=O)O)c1 + [H]; 109.2
- C-H: CSCC=[C]c1cccc(C(=O)O)c1 + [H]; 104.5
- C-H: CSCC=Cc1[c]ccc(C(=O)O)c1 + [H]; 112.2
- C-H: CSCC=Cc1c[c]cc(C(=O)O)c1 + [H]; 113.0
- C-H: CSCC=Cc1cc[c]c(C(=O)O)c1 + [H]; 114.2
- O-H: CSCC=Cc1cccc(C([O])=O)c1 + [H]; 109.5
- C-H: CSCC=Cc1[c]c(C(=O)O)ccc1 + [H]; 114.1

CSCC=Cc1cccc(C(C)C)c1:

- C-S: [CH3] + CC(C)c1cccc(C=CC[S])c1; 74.9
- C-S: C[S] + [CH2]C=Cc1cccc(C(C)C)c1; 55.2
- C-C: [CH2]SC + [CH]=Cc1cccc(C(C)C)c1; 94.6
- C-C: [CH]=CCSC + CC(C)c1c[c]ccc1; 117.0
- C-C: CSCC=Cc1c[c]ccc1 + C[CH]C; 100.7
- C-C: C[CH]c1cccc(C=CCSC)c1 + [CH3]; 76.5
- C-H: [CH2]SCC=Cc1cccc(C(C)C)c1 + [H]; 94.0
- C-H: CS[CH]C=Cc1cccc(C(C)C)c1 + [H]; 78.2
- C-H: CSC[C]=Cc1cccc(C(C)C)c1 + [H]; 109.3
- C-H: CSCC=[C]c1cccc(C(C)C)c1 + [H]; 104.0
- C-H: CSCC=Cc1[c]ccc(C(C)C)c1 + [H]; 113.1
- C-H: CSCC=Cc1c[c]cc(C(C)C)c1 + [H]; 112.4
- C-H: CSCC=Cc1cc[c]c(C(C)C)c1 + [H]; 112.3
- C-H: CSCC=Cc1cccc([C](C)C)c1 + [H]; 87.1
- C-H: [CH2]C(C)c1cccc(C=CCSC)c1 + [H]; 101.5
- C-H: CSCC=Cc1[c]c(C(C)C)ccc1 + [H]; 111.4

CSCC=Cc1cccc(C2CC2)c1:

- C-S: [CH3] + [S]CC=Cc1cccc(C2CC2)c1; 75.0
- C-S: C[S] + [CH2]C=Cc1cccc(C2CC2)c1; 56.1
- C-C: [CH2]SC + [CH]=Cc1cccc(C2CC2)c1; 94.6
- C-C: [CH]=CCSC + [c]1cccc(C2CC2)c1; 117.1
- C-C: CSCC=Cc1c[c]ccc1 + [CH]1CC1; 112.6
- C-H: [CH2]SCC=Cc1cccc(C2CC2)c1 + [H]; 94.0
- C-H: CS[CH]C=Cc1cccc(C2CC2)c1 + [H]; 79.2
- C-H: CSC[C]=Cc1cccc(C2CC2)c1 + [H]; 109.3
- C-H: CSCC=[C]c1cccc(C2CC2)c1 + [H]; 104.2
- C-H: CSCC=Cc1[c]ccc(C2CC2)c1 + [H]; 113.3
- C-H: CSCC=Cc1c[c]cc(C2CC2)c1 + [H]; 112.5
- C-H: CSCC=Cc1cc[c]c(C2CC2)c1 + [H]; 113.1
- C-H: CSCC=Cc1cccc([C]2CC2)c1 + [H]; 97.6
- C-H: CSCC=Cc1cccc(C2[CH]C2)c1 + [H]; 109.0
- C-H: CSCC=Cc1[c]c(C2CC2)ccc1 + [H]; 111.5

CSCC=Cc1cccc(CO)c1:

- C-S: [CH3] + OCc1cccc(C=CC[S])c1; 75.0
- C-S: C[S] + [CH2]C=Cc1cccc(CO)c1; 55.3
- C-C: [CH2]SC + [CH]=Cc1cccc(CO)c1; 95.6
- C-C: [CH]=CCSC + OCc1c[c]ccc1; 117.1
- C-C: CSCC=Cc1c[c]ccc1 + [CH2]O; 99.1
- C-O: [CH2]c1cccc(C=CCSC)c1 + [OH]; 81.3
- C-H: [CH2]SCC=Cc1cccc(CO)c1 + [H]; 94.1
- C-H: CS[CH]C=Cc1cccc(CO)c1 + [H]; 78.9
- C-H: CSC[C]=Cc1cccc(CO)c1 + [H]; 109.3
- C-H: CSCC=[C]c1cccc(CO)c1 + [H]; 104.1
- C-H: CSCC=Cc1[c]ccc(CO)c1 + [H]; 112.4
- C-H: CSCC=Cc1c[c]cc(CO)c1 + [H]; 112.6
- C-H: CSCC=Cc1cc[c]c(CO)c1 + [H]; 113.1
- C-H: CSCC=Cc1cccc([CH]O)c1 + [H]; 83.4
- O-H: CSCC=Cc1cccc(C[O])c1 + [H]; 105.1
- C-H: CSCC=Cc1[c]c(CO)ccc1 + [H]; 112.2

CSCC=Cc1cccc(Cc2ccccc2)c1:

- C-S: [CH3] + [S]CC=Cc1cccc(Cc2ccccc2)c1; 75.1
- C-S: C[S] + [CH2]C=Cc1cccc(Cc2ccccc2)c1; 55.1
- C-C: [CH2]SC + [CH]=Cc1cccc(Cc2ccccc2)c1; 94.8
- C-C: [CH]=CCSC + [c]1cccc(Cc2ccccc2)c1; 117.2
- C-C: CSCC=Cc1c[c]ccc1 + [CH2]c1ccccc1; 90.7
- C-C: [CH2]c1cccc(C=CCSC)c1 + [c]1ccccc1; 90.6
- C-H: [CH2]SCC=Cc1cccc(Cc2ccccc2)c1 + [H]; 94.0
- C-H: CS[CH]C=Cc1cccc(Cc2ccccc2)c1 + [H]; 79.9
- C-H: CSC[C]=Cc1cccc(Cc2ccccc2)c1 + [H]; 109.2
- C-H: CSCC=[C]c1cccc(Cc2ccccc2)c1 + [H]; 102.9
- C-H: CSCC=Cc1[c]ccc(Cc2ccccc2)c1 + [H]; 112.4
- C-H: CSCC=Cc1c[c]cc(Cc2ccccc2)c1 + [H]; 112.4
- C-H: CSCC=Cc1cc[c]c(Cc2ccccc2)c1 + [H]; 113.1
- C-H: CSCC=Cc1cccc([CH]c2ccccc2)c1 + [H]; 83.1
- C-H: CSCC=Cc1cccc(Cc2[c]cccc2)c1 + [H]; 112.5
- C-H: CSCC=Cc1cccc(Cc2c[c]ccc2)c1 + [H]; 112.6
- C-H: CSCC=Cc1cccc(Cc2cc[c]cc2)c1 + [H]; 112.9
- C-H: CSCC=Cc1[c]c(Cc2ccccc2)ccc1 + [H]; 110.3